## Effects of one substituent, calculated (gas phase, 298.15 K, from a machine-learned potential, ±0.5 kcal/mol)

### Bond dissociation enthalpy

substituent: molecule | product | bond dissociation enthalpy (kcal/mol)
- isopropyl: C#Cc1ccc(C(C)C)o1 | C#Cc1[c]cc(C(C)C)o1 + [H] | 119.9
- ethyl: C#Cc1ccc(CC)o1 | C#Cc1[c]cc(CC)o1 + [H] | 120.2
- benzyl: C#Cc1ccc(Cc2ccccc2)o1 | C#Cc1[c]cc(Cc2ccccc2)o1 + [H] | 120.2
- 4-aminophenyl: C#Cc1ccc(-c2ccc(N)cc2)o1 | C#Cc1[c]cc(-c2ccc(N)cc2)o1 + [H] | 120.3
- acetamido: C#Cc1ccc(NC(C)=O)o1 | C#Cc1[c]cc(NC(C)=O)o1 + [H] | 120.3
- methyl: C#Cc1ccc(C)o1 | C#Cc1[c]cc(C)o1 + [H] | 120.3
- chloro: C#Cc1ccc(Cl)o1 | C#Cc1[c]cc(Cl)o1 + [H] | 120.5
- H: 2-ethynylfuran, C#Cc1ccco1 | C#Cc1[c]cco1 + [H] | 120.5
- acetyl: C#Cc1ccc(C(C)=O)o1 | C#Cc1[c]cc(C(C)=O)o1 + [H] | 120.6
- methoxycarbonyl: C#Cc1ccc(C(=O)OC)o1 | C#Cc1[c]cc(C(=O)OC)o1 + [H] | 120.8
- 4-nitrophenyl: C#Cc1ccc(-c2ccc([N+](=O)[O-])cc2)o1 | C#Cc1[c]cc(-c2ccc([N+](=O)[O-])cc2)o1 + [H] | 120.8
- trifluoromethyl: C#Cc1ccc(C(F)(F)F)o1 | C#Cc1[c]cc(C(F)(F)F)o1 + [H] | 121.1

### Deprotonation enthalpy

substituent: molecule, product, deprotonation enthalpy (kcal/mol)
- nitro: CS(=O)(=O)CNC(=O)C(N)[N+](=O)[O-], CS(=O)(=O)C[N-]C(=O)C(N)[N+](=O)[O-], 327.8
- cyano: CS(=O)(=O)CNC(=O)C(N)C#N, CS(=O)(=O)C[N-]C(=O)C(N)C#N, 328.8
- methylsulfonyl: CS(=O)(=O)CNC(=O)C(N)S(C)(=O)=O, CS(=O)(=O)C[N-]C(=O)C(N)S(C)(=O)=O, 329.0
- methoxycarbonyl: COC(=O)C(N)C(=O)NCS(C)(=O)=O, COC(=O)C(N)C(=O)[N-]CS(C)(=O)=O, 336.2
- ethynyl: C#CC(N)C(=O)NCS(C)(=O)=O, C#CC(N)C(=O)[N-]CS(C)(=O)=O, 336.3
- methylthio: CSC(N)C(=O)NCS(C)(=O)=O, CSC(N)C(=O)[N-]CS(C)(=O)=O, 336.5
- vinyl: C=CC(N)C(=O)NCS(C)(=O)=O, C=CC(N)C(=O)[N-]CS(C)(=O)=O, 338.6
- aminomethyl: CS(=O)(=O)CNC(=O)C(N)CN, CS(=O)(=O)C[N-]C(=O)C(N)CN, 339.3
- amino: CS(=O)(=O)CNC(=O)C(N)N, CS(=O)(=O)C[N-]C(=O)C(N)N, 339.3
- cyclopropyl: CS(=O)(=O)CNC(=O)C(N)C1CC1, CS(=O)(=O)C[N-]C(=O)C(N)C1CC1, 339.7
- benzyl: CS(=O)(=O)CNC(=O)C(N)Cc1ccccc1, CS(=O)(=O)C[N-]C(=O)C(N)Cc1ccccc1, 340.3
- acetyl: CC(=O)C(N)C(=O)NCS(C)(=O)=O, CC(=O)C(N)C(=O)[N-]CS(C)(=O)=O, 342.3